Calculated reaction enthalpies from bond strengths (gas phase, 298.15 K, bond dissociation enthalpies in kJ/mol, ±3 kJ/mol)

CSC1C=CCCC1c1ccc([N+](=O)[O-])cc1 + Cl (hydrogen chloride) → CSC1(Cl)C=CCCC1c1ccc([N+](=O)[O-])cc1 + [H][H] (hydrogen): ΔH 67 kJ/mol
  broken: C-H in CSC1C=CCCC1c1ccc([N+](=O)[O-])cc1 332, Cl-H in Cl (hydrogen chloride) 431
  formed: C-Cl in CSC1(Cl)C=CCCC1c1ccc([N+](=O)[O-])cc1 261, H-H in [H][H] (hydrogen) 435